**Effects of one substituent, computed (isolated molecules, 298.15 K, machine-learned potential, ±0.02 eV)**

Bond dissociation enthalpy

substituent: molecule | product | bond dissociation enthalpy (eV)
- dimethylamino: dimethylaminobenzene, CN(C)c1ccccc1 | CN(C)c1c[c]ccc1 + [H] | 4.861
- trimethylsilyl: trimethylsilylbenzene, C[Si](C)(C)c1ccccc1 | C[Si](C)(C)c1c[c]ccc1 + [H] | 4.861
- dimethylphosphino: dimethylphosphinobenzene, CP(C)c1ccccc1 | CP(C)c1c[c]ccc1 + [H] | 4.863
- cyanomethyl: cyanomethylbenzene, N#CCc1ccccc1 | N#CCc1c[c]ccc1 + [H] | 4.869
- 2-thienyl: (2-thienyl)benzene, c1ccc(-c2cccs2)cc1 | [c]1cccc(-c2cccs2)c1 + [H] | 4.871
- isopropyl: isopropylbenzene, CC(C)c1ccccc1 | CC(C)c1c[c]ccc1 + [H] | 4.872
- amino: aniline, Nc1ccccc1 | Nc1c[c]ccc1 + [H] | 4.874
- benzyl: benzylbenzene, c1ccc(Cc2ccccc2)cc1 | [c]1cccc(Cc2ccccc2)c1 + [H] | 4.874
- dihydroxyboryl: dihydroxyborylbenzene, OB(O)c1ccccc1 | OB(O)c1c[c]ccc1 + [H] | 4.875
- aminomethyl: aminomethylbenzene, NCc1ccccc1 | NCc1c[c]ccc1 + [H] | 4.876
- 4-methoxyphenyl: (4-methoxyphenyl)benzene, COc1ccc(-c2ccccc2)cc1 | COc1ccc(-c2c[c]ccc2)cc1 + [H] | 4.879
- methoxymethyl: methoxymethylbenzene, COCc1ccccc1 | COCc1c[c]ccc1 + [H] | 4.879
- phenoxy: phenoxybenzene, c1ccc(Oc2ccccc2)cc1 | [c]1cccc(Oc2ccccc2)c1 + [H] | 4.880
- diazomethyl: diazomethylbenzene, [N-]=[N+]=Cc1ccccc1 | [N-]=[N+]=Cc1c[c]ccc1 + [H] | 4.881
- mercapto: thiophenol, Sc1ccccc1 | Sc1c[c]ccc1 + [H] | 4.882
- methylperoxy: methylperoxybenzene, COOc1ccccc1 | COOc1c[c]ccc1 + [H] | 4.883
- 2-oxopropyl: (2-oxopropyl)benzene, CC(=O)Cc1ccccc1 | CC(=O)Cc1c[c]ccc1 + [H] | 4.883
- hydroperoxy: hydroperoxybenzene, OOc1ccccc1 | OOc1c[c]ccc1 + [H] | 4.883
- oxiranyl: oxiranylbenzene, c1ccc(C2CO2)cc1 | [c]1cccc(C2CO2)c1 + [H] | 4.885
- fluoromethyl: fluoromethylbenzene, FCc1ccccc1 | FCc1c[c]ccc1 + [H] | 4.886
- methylsulfinyl: methylsulfinylbenzene, CS(=O)c1ccccc1 | CS(=O)c1c[c]ccc1 + [H] | 4.886
- carboxymethyl: carboxymethylbenzene, O=C(O)Cc1ccccc1 | O=C(O)Cc1c[c]ccc1 + [H] | 4.888
- acetyl: acetophenone, CC(=O)c1ccccc1 | CC(=O)c1c[c]ccc1 + [H] | 4.888
- 4-pyridyl: (4-pyridyl)benzene, c1ccc(-c2ccncc2)cc1 | [c]1cccc(-c2ccncc2)c1 + [H] | 4.890
- bromo: bromobenzene, Brc1ccccc1 | Brc1c[c]ccc1 + [H] | 4.891
- azido: phenyl azide, [N-]=[N+]=Nc1ccccc1 | [N-]=[N+]=Nc1c[c]ccc1 + [H] | 4.892
- dimethoxyphosphoryloxy: dimethoxyphosphoryloxybenzene, COP(=O)(OC)Oc1ccccc1 | COP(=O)(OC)Oc1c[c]ccc1 + [H] | 4.892
- dimethoxyphosphoryl: dimethoxyphosphorylbenzene, COP(=O)(OC)c1ccccc1 | COP(=O)(OC)c1c[c]ccc1 + [H] | 4.893
- chloromethyl: chloromethylbenzene, ClCc1ccccc1 | ClCc1c[c]ccc1 + [H] | 4.894
- carbamoyl: carbamoylbenzene, NC(=O)c1ccccc1 | NC(=O)c1c[c]ccc1 + [H] | 4.894
- phosphonooxy: phenyl phosphate, O=P(O)(O)Oc1ccccc1 | O=P(O)(O)Oc1c[c]ccc1 + [H] | 4.896
- fluoro: fluorobenzene, Fc1ccccc1 | Fc1c[c]ccc1 + [H] | 4.898
- difluoromethyl: difluoromethylbenzene, FC(F)c1ccccc1 | FC(F)c1c[c]ccc1 + [H] | 4.901
- carboxy: benzoic acid, O=C(O)c1ccccc1 | O=C(O)c1c[c]ccc1 + [H] | 4.902
- trifluoromethoxy: trifluoromethoxybenzene, FC(F)(F)Oc1ccccc1 | FC(F)(F)Oc1c[c]ccc1 + [H] | 4.902
- methylsulfonyloxy: methylsulfonyloxybenzene, CS(=O)(=O)Oc1ccccc1 | CS(=O)(=O)Oc1c[c]ccc1 + [H] | 4.907
- nitroamino: nitroaminobenzene, O=[N+]([O-])Nc1ccccc1 | O=[N+]([O-])Nc1c[c]ccc1 + [H] | 4.909
- methylsulfonyl: methylsulfonylbenzene, CS(=O)(=O)c1ccccc1 | CS(=O)(=O)c1c[c]ccc1 + [H] | 4.910
- peroxycarboxy: peroxycarboxybenzene, O=C(OO)c1ccccc1 | O=C(OO)c1c[c]ccc1 + [H] | 4.912
- trifluoromethyl: trifluoromethylbenzene, FC(F)(F)c1ccccc1 | FC(F)(F)c1c[c]ccc1 + [H] | 4.913

Deprotonation enthalpy

substituent: molecule, product, deprotonation enthalpy (eV)
- formyl: CC(=O)Nc1ccc(C=O)[nH]1, CC(=O)Nc1ccc(C=O)[n-]1, 14.618
- bromo: CC(=O)Nc1ccc(Br)[nH]1, CC(=O)Nc1ccc(Br)[n-]1, 14.679
- chloro: CC(=O)Nc1ccc(Cl)[nH]1, CC(=O)Nc1ccc(Cl)[n-]1, 14.707
- carboxy: CC(=O)Nc1ccc(C(=O)O)[nH]1, CC(=O)Nc1ccc(C(=O)O)[n-]1, 14.709
- methoxycarbonyl: COC(=O)c1ccc(NC(C)=O)[nH]1, COC(=O)c1ccc(NC(C)=O)[n-]1, 14.783
- mercapto: CC(=O)Nc1ccc(S)[nH]1, CC(=O)Nc1ccc(S)[n-]1, 14.926
- amino: CC(=O)Nc1ccc(N)[nH]1, CC(=O)Nc1ccc(N)[n-]1, 15.009
- isopropyl: CC(=O)Nc1ccc(C(C)C)[nH]1, CC(=O)Nc1ccc(C(C)C)[n-]1, 15.026
- tert-butyl: CC(=O)Nc1ccc(C(C)(C)C)[nH]1, CC(=O)Nc1ccc(C(C)(C)C)[n-]1, 15.052
- cyclopropyl: CC(=O)Nc1ccc(C2CC2)[nH]1, CC(=O)Nc1ccc(C2CC2)[n-]1, 15.078
- ethyl: CCc1ccc(NC(C)=O)[nH]1, CCc1ccc(NC(C)=O)[n-]1, 15.114
- H: CC(=O)Nc1ccc[nH]1, CC(=O)Nc1ccc[n-]1, 15.144

Imine formation with methylamine with CN

substituent: molecule, product, reaction enthalpy (eV)
- 4-(trifluoromethyl)phenyl: N#CCC(C=O)Cc1ccc(C(F)(F)F)cc1, CN=CC(CC#N)Cc1ccc(C(F)(F)F)cc1 + O, -0.288
- phenyl: N#CCC(C=O)Cc1ccccc1, CN=CC(CC#N)Cc1ccccc1 + O, -0.269
- trimethylsilyl: C[Si](C)(C)CC(C=O)CC#N, CN=CC(CC#N)C[Si](C)(C)C + O, -0.266
- H: CC(C=O)CC#N, CN=CC(C)CC#N + O, -0.263
- trifluoromethoxy: N#CCC(C=O)COC(F)(F)F, CN=CC(CC#N)COC(F)(F)F + O, -0.259
- cyclopropyl: N#CCC(C=O)CC1CC1, CN=CC(CC#N)CC1CC1 + O, -0.222
- dihydroxyboryl: N#CCC(C=O)CB(O)O, CN=CC(CC#N)CB(O)O + O, -0.211